Electron affinities of radicals (calculated, isolated molecules, 298.15 K, ±0.5 kcal/mol)

radical                       anion                          electron affinity (kcal/mol)
[NH]c1cccc([N+](=O)[O-])c1Cl  [NH-]c1cccc([N+](=O)[O-])c1Cl  58.8